**Reaction thermochemistry, computed (gas phase, 298.15 K, ±3 kJ/mol)**

reaction	reaction enthalpy (kJ/mol)
C=Cc1cccc(OC)c1 + chlorine (ClCl) -> C=Cc1ccc(Cl)c(OC)c1 + hydrogen chloride (Cl)	-116
C=Cc1cccc(OC)c1 + water (O) -> COc1cccc(C(C)O)c1	-42